**Computed conformers (gas phase, atoms numbered as in the SMILES, hydrogens last, machine-learned potential, ±0.1 kcal/mol)**

CP(C)[C@@H]1C=CCC1:

conformer	shape	ΔE (kcal/mol)
1	C1-P2-C4-C5 -166°	0.00
2	C1-P2-C4-C5 -48°	0.07
3	C1-P2-C4-C5 76°	0.26
4	C1-P2-C4-C5 -74°	0.52

O=C(Cc1ccccc1)/N=C/Oc1ccccc1:

conformer	shape	ΔE (kcal/mol)
1	O1-C2-C3-C4 -127°; C2-C3-C4-C5 88°; O1-C2-N10-C11 39°; N10-C11-O12-C13 -2°; C11-O12-C13-C14 106°	0.00
2	O1-C2-C3-C4 -128°; C2-C3-C4-C5 85°; O1-C2-N10-C11 39°; N10-C11-O12-C13 -3°; C11-O12-C13-C14 106°	0.00
3	O1-C2-C3-C4 121°; C2-C3-C4-C5 91°; O1-C2-N10-C11 -44°; N10-C11-O12-C13 0°; C11-O12-C13-C14 88°	0.09

NC[C@@H]1C[C@@H](Br)[C@@H]2C[C@@H](O[C@H]3C[C@H](F)C3)[C@H]12:

conformer	shape	ΔE (kcal/mol)
1	H17-N1-C2-C3 174°; N1-C2-C3-C4 174°; C8-C9-O10-C11 -78°; C9-O10-C11-C12 -177°	0.00
2	H17-N1-C2-C3 -55°; N1-C2-C3-C4 -63°; C8-C9-O10-C11 178°; C9-O10-C11-C12 75°	0.86
3	H17-N1-C2-C3 61°; N1-C2-C3-C4 177°; C8-C9-O10-C11 -179°; C9-O10-C11-C12 164°	0.95
4	H17-N1-C2-C3 173°; N1-C2-C3-C4 -178°; C8-C9-O10-C11 175°; C9-O10-C11-C12 164°	1.10
5	H17-N1-C2-C3 61°; N1-C2-C3-C4 -64°; C8-C9-O10-C11 -79°; C9-O10-C11-C12 -178°	1.13

NC[C@@H]1C[C@@H](Br)[C@@H]2C[C@H](O[C@H]3C[C@@H](F)C3)[C@@H]12:

conformer	shape	ΔE (kcal/mol)
1	H17-N1-C2-C3 -178°; N1-C2-C3-C4 -176°; C8-C9-O10-C11 -173°; C9-O10-C11-C12 -175°	0.00
2	H17-N1-C2-C3 -54°; N1-C2-C3-C4 174°; C8-C9-O10-C11 77°; C9-O10-C11-C12 180°	0.45
3	H17-N1-C2-C3 -70°; N1-C2-C3-C4 67°; C8-C9-O10-C11 -162°; C9-O10-C11-C12 -172°	1.45